Calculated enthalpies of isomers of C6H9NO2 (isolated molecules, 298.15 K, ±0.8 kJ/mol)

isomer: ΔH relative to the lowest isomer listed (kJ/mol)
- N#CC[C@@H]1O[C@H]1CCO: 0
- N#CC[C@@H]1O[C@@H]1CCO: 4